A distorted molecule, computed positions (Å) and forces (eV/Å, ±0.009). Atoms in the order of the SMILES, hydrogens last

C[S@](=O)[C@H]1C(=O)NC(=O)[C@@H]1CCl

Energy above the relaxed shape: 5.728 eV

20
positions, forces
C 2.277 -1.074 0.370 -1.084 0.007 -5.874
S 1.953 0.588 0.566 0.093 3.445 2.465
O 1.578 0.803 2.073 0.495 -0.678 -2.993
C 0.413 0.759 -0.359 -1.633 0.128 4.353
C 0.314 -0.078 -1.576 3.597 6.824 2.515
O 0.972 0.382 -2.432 2.286 -0.819 -4.887
N -0.671 -0.846 -1.496 -3.196 -6.097 -5.993
C -1.332 -0.783 -0.383 -8.543 -5.907 5.013
O -2.426 -1.644 -0.136 6.195 5.143 -1.406
C -0.719 0.185 0.631 -2.851 4.981 -12.346
C -1.715 1.166 1.066 -7.090 -5.742 -3.454
Cl -2.427 2.108 -0.279 0.015 -0.037 -0.162
H 2.422 -1.349 -0.794 -0.451 0.879 2.391
H 3.195 -1.182 0.735 3.414 -1.097 2.186
H 1.478 -1.597 0.714 -1.770 -2.076 1.520
H 0.186 1.843 -0.567 0.605 -1.245 0.014
H -0.899 -1.416 -2.419 -0.045 1.221 2.965
H -0.499 -0.244 1.381 3.894 -5.982 9.732
H -2.702 0.581 1.597 2.926 1.551 -1.420
H -1.366 1.804 1.647 3.143 5.498 5.381